## Bond lengths and angles of CCC1C=COC=C1, computed (gas phase, atoms numbered as in the SMILES, hydrogens last)

bond: length (Å)
C1-C2: 1.521
C2-C3: 1.539
C3-C4: 1.502
C4=C5: 1.331
C5-O6: 1.369
O6-C7: 1.369
C7=C8: 1.331
C8-C3: 1.501

angle: value (degrees)
C1-C2-C3: 113.8
C2-C3-C4: 112.0
C2-C3-C8: 112.0
C4-C3-C8: 108.2
C3-C4-C5: 123.2
C4-C5-O6: 124.9
C5-O6-C7: 115.3
O6-C7-C8: 124.9
C7-C8-C3: 123.2